**Computed conformers (isolated molecules, atoms numbered as in the SMILES, hydrogens last, ±0.004 eV)**

CS[C@H]1CCO[C@H](NC(=O)Nc2ncc3cocc3n2)C1

conformer	shape	energy above the lowest (eV)
1	C1-S2-C3-C4 171°; O6-C7-N8-C9 86°; C7-N8-C9-O10 6°; N8-C9-N11-C12 3°; C9-N11-C12-N13 179°; S2 on C3 equatorial; N8 on C7 axial; hydrogen bond N8-H···N20 1.89 Å	0.000
2	C1-S2-C3-C4 173°; O6-C7-N8-C9 165°; C7-N8-C9-O10 7°; N8-C9-N11-C12 4°; C9-N11-C12-N13 180°; S2 on C3 equatorial; N8 on C7 axial; hydrogen bond N8-H···N20 1.93 Å	0.045
3	C1-S2-C3-C4 68°; O6-C7-N8-C9 159°; C7-N8-C9-O10 7°; N8-C9-N11-C12 2°; C9-N11-C12-N13 -179°; S2 on C3 equatorial; N8 on C7 axial; hydrogen bond N8-H···N20 1.93 Å	0.069
4	C1-S2-C3-C4 167°; O6-C7-N8-C9 -71°; C7-N8-C9-O10 -11°; N8-C9-N11-C12 -4°; C9-N11-C12-N13 180°; S2 on C3 axial; N8 on C7 equatorial; hydrogen bond N8-H···N20 1.92 Å	0.113
5	C1-S2-C3-C4 168°; O6-C7-N8-C9 161°; C7-N8-C9-O10 7°; N8-C9-N11-C12 6°; C9-N11-C12-N13 176°; hydrogen bond N8-H···N20 1.96 Å	0.218

CS[C@H]1CCO[C@@H](NC(=O)Nc2ncc3cocc3n2)C1

conformer	shape	energy above the lowest (eV)
1	C1-S2-C3-C4 -66°; O6-C7-N8-C9 -155°; C7-N8-C9-O10 -3°; N8-C9-N11-C12 -2°; C9-N11-C12-N13 -179°; S2 on C3 equatorial; N8 on C7 equatorial; hydrogen bond N8-H···N20 1.96 Å	0.000
2	C1-S2-C3-C4 -63°; O6-C7-N8-C9 -84°; C7-N8-C9-O10 -12°; N8-C9-N11-C12 -5°; C9-N11-C12-N13 1°; S2 on C3 equatorial; N8 on C7 equatorial; hydrogen bond N8-H···N13 1.95 Å	0.072
3	C1-S2-C3-C4 66°; O6-C7-N8-C9 -152°; C7-N8-C9-O10 -2°; N8-C9-N11-C12 -3°; C9-N11-C12-N13 4°; S2 on C3 equatorial; N8 on C7 equatorial; hydrogen bond N8-H···N13 1.95 Å	0.090
4	C1-S2-C3-C4 -65°; O6-C7-N8-C9 -155°; C7-N8-C9-O10 -4°; N8-C9-N11-C12 -4°; C9-N11-C12-N13 2°; S2 on C3 equatorial; N8 on C7 equatorial; hydrogen bond N8-H···N13 1.97 Å	0.111
5	C1-S2-C3-C4 179°; O6-C7-N8-C9 -81°; C7-N8-C9-O10 -6°; N8-C9-N11-C12 -3°; C9-N11-C12-N13 -179°; hydrogen bond N8-H···N20 1.89 Å	0.189

C=C[C@H]1C(=O)NC(=O)[C@@H]1CO

conformer	shape	energy above the lowest (eV)
1	C1-C2-C3-C4 -135°; C7-C9-C10-O11 66°; C9-C10-O11-H20 -54°; hydrogen bond O11-H···O8 2.12 Å	0.000
2	C1-C2-C3-C4 -134°; C7-C9-C10-O11 -56°; C9-C10-O11-H20 79°	0.012
3	C1-C2-C3-C4 125°; C7-C9-C10-O11 -56°; C9-C10-O11-H20 79°	0.016
4	C1-C2-C3-C4 4°; C7-C9-C10-O11 66°; C9-C10-O11-H20 -52°; hydrogen bond O11-H···O8 2.11 Å	0.050
5	C1-C2-C3-C4 122°; C7-C9-C10-O11 -65°; C9-C10-O11-H20 161°	0.060